## Calculated bond strengths (isolated molecules, 298.15 K, ±0.5 kcal/mol)

### CC#CC(N)Cc1ccncc1

bond: radicals formed, bond dissociation enthalpy (kcal/mol)
C-C: [CH3] + [C]#CC(N)Cc1ccncc1, 125.1
C-C: [C]#CC + N[CH]Cc1ccncc1, 116.6
C-N: CC#C[CH]Cc1ccncc1 + [NH2], 75.6
C-C: CC#C[CH]N + [CH2]c1ccncc1, 62.3
C-C: [CH2]C(N)C#CC + [c]1ccncc1, 104.9
C-H: [CH2]C#CC(N)Cc1ccncc1 + [H], 90.9
C-H: CC#C[C](N)Cc1ccncc1 + [H], 81.7
N-H: CC#CC([NH])Cc1ccncc1 + [H], 101.7
C-H: CC#CC(N)[CH]c1ccncc1 + [H], 91.9
C-H: CC#CC(N)Cc1[c]cncc1 + [H], 113.3
C-H: CC#CC(N)Cc1c[c]ncc1 + [H], 107.2

### C#CC1CCC(=O)C(O)C1

C-C: [C]#C + O=C1CC[CH]CC1O, 124.1
C-O: C#CC1C[CH]C(=O)CC1 + [OH], 90.0
C-H: [C]#CC1CCC(=O)C(O)C1 + [H], 133.3
C-H: C#C[C]1CCC(=O)C(O)C1 + [H], 87.7
C-H: C#CC1[CH]CC(=O)C(O)C1 + [H], 100.4
C-H: C#CC1C[CH]C(=O)C(O)C1 + [H], 93.5
C-H: C#CC1CCC(=O)[C](O)C1 + [H], 78.8
O-H: C#CC1CCC(=O)C([O])C1 + [H], 108.0
C-H: C#CC1[CH]C(O)C(=O)CC1 + [H], 101.2

### CP(C)c1ccncc1

C-P: [CH3] + C[P]c1ccncc1, 70.5
C-P: C[P]C + [c]1ccncc1, 84.3
C-H: [CH2]P(C)c1ccncc1 + [H], 97.7
C-H: CP(C)c1[c]cncc1 + [H], 111.9
C-H: CP(C)c1c[c]ncc1 + [H], 106.7

### CSCCc1cccc(C)c1

C-S: [CH3] + Cc1cccc(CC[S])c1, 73.7
C-S: C[S] + [CH2]Cc1cccc(C)c1, 73.7
C-C: [CH2]SC + [CH2]c1cccc(C)c1, 70.1
C-C: [CH2]CSC + Cc1c[c]ccc1, 102.1
C-C: CSCCc1c[c]ccc1 + [CH3], 103.2
C-H: [CH2]SCCc1cccc(C)c1 + [H], 93.6
C-H: CS[CH]Cc1cccc(C)c1 + [H], 93.3
C-H: CSC[CH]c1cccc(C)c1 + [H], 87.9
C-H: CSCCc1[c]ccc(C)c1 + [H], 112.7
C-H: CSCCc1c[c]cc(C)c1 + [H], 112.4
C-H: CSCCc1cc[c]c(C)c1 + [H], 112.8
C-H: [CH2]c1cccc(CCSC)c1 + [H], 89.6
C-H: CSCCc1[c]c(C)ccc1 + [H], 112.3